## Reaction enthalpies from bond strengths (computed, gas phase, 298.15 K, bond dissociation enthalpies in kcal/mol, from a machine-learned potential, ±0.6 kcal/mol)

O=P(O)(O)OP(=O)(O)OCC(F)(F)F + hydrogen peroxide (OO) → OC(F)(F)F + O=P(O)(O)OP(=O)(O)OCO
Broken: C-C in O=P(O)(O)OP(=O)(O)OCC(F)(F)F 99.8, O-O in hydrogen peroxide (OO) 50.1
Formed: C-O in OC(F)(F)F 114.6, C-O in O=P(O)(O)OP(=O)(O)OCO 106.5
ΔH = 149.9 - 221.1 = -71.2 kcal/mol